# Conformers of N#Cc1cnnnc1[C@H](NC(=O)c1cc[nH]c1)C(F)F (calculated, gas phase, atoms numbered as in the SMILES, hydrogens last, machine-learned potential, ±0.004 eV)

conformer: shape | ΔE (eV)
- 1: N7-C8-C9-N10 27°; C8-C9-N10-C11 163°; C9-N10-C11-O12 -3°; N10-C11-C13-C14 6°; C8-C9-C18-F19 -58° | 0.000
- 2: N7-C8-C9-N10 27°; C8-C9-N10-C11 163°; C9-N10-C11-O12 -2°; N10-C11-C13-C14 -171°; C8-C9-C18-F19 60° | 0.035
- 3: N7-C8-C9-N10 -161°; C8-C9-N10-C11 68°; C9-N10-C11-O12 -1°; N10-C11-C13-C14 -3°; C8-C9-C18-F19 69° | 0.041
- 4: N7-C8-C9-N10 -159°; C8-C9-N10-C11 102°; C9-N10-C11-O12 -3°; N10-C11-C13-C14 -163°; C8-C9-C18-F19 -175° | 0.057
- 5: N7-C8-C9-N10 63°; C8-C9-N10-C11 63°; C9-N10-C11-O12 -9°; N10-C11-C13-C14 8°; C8-C9-C18-F19 176° | 0.058